# Calculated geometry (isolated molecules, Å, at the energy minimum)

## C#C/C=C\O[C@@H](C=C)C(=O)O, C8H8O3

Rotational constants (GHz): 1.719, 0.702, 0.570

19
C8H8O3
C 1.637 -0.452 -1.290
H 2.717 -2.092 -0.561
C 0.502 0.523 -1.160
C 0.244 0.839 1.161
O -1.688 0.027 -2.086
H 1.194 1.348 1.077
C -0.433 0.384 -2.363
H 2.236 -0.327 -2.183
H -3.644 -1.037 2.619
H 0.037 1.141 3.206
C -1.653 0.035 2.434
H 1.283 -1.550 0.475
C -2.713 -0.535 2.530
H -1.776 -0.049 -1.124
O -0.040 0.577 -3.477
O -0.266 0.322 0.015
C -0.407 0.710 2.322
C 1.891 -1.414 -0.408
H 0.881 1.549 -1.187

## C#C/C=C/O[C@@H](C=C)CN, C8H11NO

Rotational constants (GHz): 2.107, 0.708, 0.570

21
C8H11NO
C 0.486 0.456 0.614
C 1.174 0.777 1.939
H 0.499 1.399 2.529
C -1.293 -1.013 0.008
N 1.558 -0.374 2.735
O -0.679 -0.296 0.969
H -0.692 2.280 0.297
H 2.241 -0.934 2.242
C 0.767 2.134 -1.209
C 0.121 1.702 -0.128
H 2.059 1.375 1.722
H 1.574 1.560 -1.646
H 1.144 -0.176 0.007
H -2.895 -3.251 -3.591
C -1.721 -1.930 -2.167
H -2.129 -1.566 0.412
C -0.971 -1.094 -1.293
H 0.751 -0.963 2.890
C -2.343 -2.633 -2.928
H 0.509 3.069 -1.685
H -0.161 -0.522 -1.718

## C#C/C=C\O[C@@H](C=C)CN, C8H11NO

Rotational constants (GHz): 1.739, 0.851, 0.675

21
C8H11NO
C -1.828 -0.493 0.999
H -0.938 1.440 0.981
C -0.987 0.569 0.319
H -0.388 -1.103 2.290
H 1.049 1.952 0.145
H 3.324 1.306 -0.307
C 2.974 -0.823 -0.375
C 3.325 -1.971 -0.511
O 0.323 0.013 0.204
H -1.893 -1.407 2.824
H -2.499 1.478 -0.981
H -0.024 0.173 -2.238
C 1.318 0.907 0.043
C -1.548 0.958 -1.015
C -0.972 0.690 -2.184
H 3.630 -2.980 -0.629
H -1.439 0.988 -3.111
N -1.324 -0.724 2.346
C 2.578 0.532 -0.218
H -2.854 -0.128 1.064
H -1.826 -1.378 0.354

## C#C/C=C/O[C@@H](C=C)OC, C8H10O2

Rotational constants (GHz): 2.080, 0.700, 0.610

20
C8H10O2
H -1.621 -0.468 2.938
H 1.089 0.173 0.017
C 0.456 0.923 -0.439
O -0.973 -0.962 1.093
C -1.182 -0.750 -0.259
C -0.407 -1.753 -1.057
C 0.229 -2.796 -0.532
H 4.414 3.157 -0.259
H 0.220 -2.973 0.532
O -0.841 0.585 -0.647
H -0.401 -1.570 -2.124
C -1.821 -0.173 1.914
C 3.405 2.861 -0.405
C 0.905 2.138 -0.779
C 2.259 2.516 -0.569
H 0.228 2.852 -1.227
H 0.768 -3.488 -1.163
H -1.610 0.889 1.789
H -2.870 -0.363 1.676
H -2.248 -0.799 -0.498